Calculated deprotonation enthalpies (gas phase, 298.15 K, ±0.5 kcal/mol)

CSc1cccc(CN)c1

ion formed: atom | deprotonation enthalpy (kcal/mol)
CSc1cccc(C[NH-])c1: N | 388.3

CSc1cccc(N)c1

CSc1cccc([NH-])c1: N | 362.2